Bond lengths and angles, computed (gas phase, atoms numbered as in the SMILES, hydrogens last)

N#Cc1ccc(/C=C/[C@@H](O)C2CC2)cc1

| bond | length (Å) |
| --- | --- |
| N1#C2 | 1.158 |
| C2-C3 | 1.433 |
| C3:C4 | 1.398 |
| C4:C5 | 1.383 |
| C5:C6 | 1.400 |
| C6-C7 | 1.467 |
| C7=C8 | 1.336 |
| C8-C9 | 1.494 |
| C9-O10 | 1.424 |
| C9-C11 | 1.505 |
| C11-C12 | 1.497 |
| C12-C13 | 1.504 |
| C6:C14 | 1.398 |
| C14:C15 | 1.387 |
| C15:C3 | 1.394 |
| C13-C11 | 1.506 |

| angle | value (degrees) |
| --- | --- |
| N1-C2-C3 | 179.9 |
| C2-C3-C4 | 120.0 |
| C2-C3-C15 | 120.1 |
| C4-C3-C15 | 119.9 |
| C3-C4-C5 | 119.9 |
| C4-C5-C6 | 120.9 |
| C5-C6-C7 | 122.7 |
| C5-C6-C14 | 118.4 |
| C7-C6-C14 | 118.9 |
| C6-C7-C8 | 126.2 |
| C7-C8-C9 | 123.3 |
| C8-C9-O10 | 106.9 |
| C8-C9-C11 | 111.6 |
| O10-C9-C11 | 110.9 |

N#Cc1ccc(/C=C\[C@@H](O)C2CC2)cc1

| bond | length (Å) |
| --- | --- |
| N1#C2 | 1.158 |
| C2-C3 | 1.434 |
| C3:C4 | 1.396 |
| C4:C5 | 1.385 |
| C5:C6 | 1.399 |
| C6-C7 | 1.471 |
| C7=C8 | 1.339 |
| C8-C9 | 1.499 |
| C9-O10 | 1.431 |
| C9-C11 | 1.501 |
| C11-C12 | 1.499 |
| C12-C13 | 1.504 |
| C6:C14 | 1.400 |
| C14:C15 | 1.387 |
| C15:C3 | 1.396 |
| C13-C11 | 1.505 |

| angle | value (degrees) |
| --- | --- |
| N1-C2-C3 | 179.8 |
| C2-C3-C4 | 120.0 |
| C2-C3-C15 | 120.0 |
| C4-C3-C15 | 120.1 |
| C3-C4-C5 | 119.5 |
| C4-C5-C6 | 121.1 |
| C5-C6-C7 | 119.1 |
| C5-C6-C14 | 118.8 |
| C7-C6-C14 | 122.1 |
| C6-C7-C8 | 126.8 |
| C7-C8-C9 | 126.1 |
| C8-C9-O10 | 107.6 |
| C8-C9-C11 | 111.2 |
| O10-C9-C11 | 111.0 |

N#Cc1ccc(/C=C/[C@@H](O)S)cc1

| bond | length (Å) |
| --- | --- |
| N1#C2 | 1.158 |
| C2-C3 | 1.434 |
| C3:C4 | 1.398 |
| C4:C5 | 1.384 |
| C5:C6 | 1.400 |
| C6-C7 | 1.466 |
| C7=C8 | 1.337 |
| C8-C9 | 1.491 |
| C9-O10 | 1.402 |
| C9-S11 | 1.828 |
| C6:C12 | 1.398 |
| C12:C13 | 1.387 |
| C13:C3 | 1.394 |

| angle | value (degrees) |
| --- | --- |
| N1-C2-C3 | 179.8 |
| C2-C3-C4 | 120.0 |
| C2-C3-C13 | 120.1 |
| C4-C3-C13 | 119.9 |
| C3-C4-C5 | 119.9 |
| C4-C5-C6 | 120.9 |
| C5-C6-C7 | 122.8 |
| C5-C6-C12 | 118.4 |
| C7-C6-C12 | 118.7 |
| C6-C7-C8 | 125.2 |
| C7-C8-C9 | 123.6 |
| C8-C9-O10 | 109.9 |
| C8-C9-S11 | 110.7 |
| O10-C9-S11 | 112.7 |

N#Cc1ccc(/C=C\[C@@H](O)S)cc1

| bond | length (Å) |
| --- | --- |
| N1#C2 | 1.158 |
| C2-C3 | 1.434 |
| C3:C4 | 1.395 |
| C4:C5 | 1.388 |
| C5:C6 | 1.398 |
| C6-C7 | 1.471 |
| C7=C8 | 1.338 |
| C8-C9 | 1.491 |
| C9-O10 | 1.408 |
| C9-S11 | 1.829 |
| C6:C12 | 1.400 |
| C12:C13 | 1.385 |
| C13:C3 | 1.397 |

| angle | value (degrees) |
| --- | --- |
| N1-C2-C3 | 179.8 |
| C2-C3-C4 | 120.0 |
| C2-C3-C13 | 119.9 |
| C4-C3-C13 | 120.1 |
| C3-C4-C5 | 119.9 |
| C4-C5-C6 | 120.7 |
| C5-C6-C7 | 122.4 |
| C5-C6-C12 | 118.7 |
| C7-C6-C12 | 118.9 |
| C6-C7-C8 | 127.2 |
| C7-C8-C9 | 127.0 |
| C8-C9-O10 | 106.4 |
| C8-C9-S11 | 112.4 |
| O10-C9-S11 | 112.0 |

N#Cc1ccc(/C=C\[C@@H](O)[N+](=O)[O-])cc1

| bond | length (Å) |
| --- | --- |
| N1#C2 | 1.158 |
| C2-C3 | 1.434 |
| C3:C4 | 1.397 |
| C4:C5 | 1.384 |
| C5:C6 | 1.400 |
| C6-C7 | 1.472 |
| C7=C8 | 1.338 |
| C8-C9 | 1.496 |
| C9-O10 | 1.378 |
| C9-N11 | 1.533 |
| N11=O12 | 1.217 |
| N11-O13 | 1.220 |
| C6:C14 | 1.398 |
| C14:C15 | 1.388 |
| C15:C3 | 1.395 |

| angle | value (degrees) |
| --- | --- |
| N1-C2-C3 | 179.9 |
| C2-C3-C4 | 119.9 |
| C2-C3-C15 | 120.0 |
| C4-C3-C15 | 120.1 |
| C3-C4-C5 | 119.6 |
| C4-C5-C6 | 120.9 |
| C5-C6-C7 | 118.3 |
| C5-C6-C14 | 118.9 |
| C7-C6-C14 | 122.7 |
| C6-C7-C8 | 127.8 |
| C7-C8-C9 | 126.1 |
| C8-C9-O10 | 113.3 |
| C8-C9-N11 | 107.0 |
| O10-C9-N11 | 108.6 |